Bonds broken and formed, calculated (isolated molecules, 298.15 K, bond dissociation enthalpies in kJ/mol, ±2 kJ/mol)

NC(CC=O)CC=O + hydrogen chloride, Cl -> O=CCCl + NCCC=O: ΔH 50.9 kJ/mol
  broken: C-C in NC(CC=O)CC=O 316.9, Cl-H in hydrogen chloride, Cl 431.1
  formed: C-Cl in O=CCCl 312.3, C-H in NCCC=O 384.8